Isomers of C8H11NO4 (calculated, gas phase, 298.15 K, machine-learned potential, ±1 kJ/mol)

isomer	relative enthalpy (kJ/mol)
CC(=O)OCC(=O)/C=C\CC(N)=O	0.0
CC(=O)OCC(=O)/C=C/CC(N)=O	6.6